# Enthalpies of isomers (computed, isolated molecules, 298.15 K)

## C16H26N2O3S (±0.9 kcal/mol)

| isomer | enthalpy above the lowest of these (kcal/mol) |
| --- | --- |
| O=C(COC(=O)[C@@H]1CCC[C@@H]2CCN[C@@H]21)N[C@H]1CCCCS1 | 0.0 |
| O=C(N[C@@H]1CCC[C@@H]2SCO[C@@H]21)[C@@H]1CC[C@@H]2CNC[C@@H]2OC1 | 23.4 |
| C=C[C@@H]1CCO[C@@H]2CNC[C@@H]2[C@@H](C(=O)O[C@@H]2CCSCN2)C1 | 48.1 |
| O/N=C/[C@@H]1CC[C@@H]2CC[C@@H](/N=C/C[C@@]3(S)CCOC3)O[C@H]2C1 | 72.3 |
| CN(CCS[C@@H]1OCOC[C@@H]2CCNCC[C@H]21)c1ccoc1 | 74.6 |

## C10H18BrNO (±0.2 kcal/mol)

| isomer | enthalpy above the lowest of these (kcal/mol) |
| --- | --- |
| CC(C)[C@@H]1C[C@@H](Br)C[C@H](N)[C@H]1C=O | 0.0 |
| CC(C)[C@@H]1C[C@@H](Br)C[C@@H](N)[C@H]1C=O | 1.3 |
| CC(C)[C@@H]1C[C@@H](Br)C[C@H](N)[C@@H]1C=O | 1.6 |
| CC(C)[C@@H]1C[C@@H](Br)C[C@@H](N)[C@@H]1C=O | 2.4 |

## C10H19NO2 (±0.2 kcal/mol)

| isomer | enthalpy above the lowest of these (kcal/mol) |
| --- | --- |
| CC(C)(C)[C@@H]1CCC[C@H](C(N)=O)O1 | 0.0 |
| CC(C)(C)[C@@H]1CCC[C@@H](C(N)=O)O1 | 1.3 |

## C13H18S (±0.2 kcal/mol)

| isomer | enthalpy above the lowest of these (kcal/mol) |
| --- | --- |
| CC(C)(C)/C=C/[C@@H]1C[C@@H]1c1cccs1 | 0.0 |
| CC(C)(C)/C=C/[C@@H]1C[C@H]1c1cccs1 | 0.3 |
| CC(C)(C)/C=C\[C@@H]1C[C@H]1c1cccs1 | 3.4 |
| CC(C)(C)/C=C\[C@@H]1C[C@@H]1c1cccs1 | 4.0 |

## C10H15F5 (±0.2 kcal/mol)

| isomer | enthalpy above the lowest of these (kcal/mol) |
| --- | --- |
| C[C@@H]([C@@H]1CCCC[C@H]1C(F)F)C(F)(F)F | 0.0 |
| C[C@@H]([C@H]1CCCC[C@@H]1C(F)F)C(F)(F)F | 0.2 |
| C[C@@H]([C@@H]1CCCC[C@@H]1C(F)F)C(F)(F)F | 2.4 |
| C[C@@H]([C@H]1CCCC[C@H]1C(F)F)C(F)(F)F | 3.1 |

## C17H29N3S2 (±0.3 kcal/mol)

| isomer | enthalpy above the lowest of these (kcal/mol) |
| --- | --- |
| CN(C)CC(C)(C)[C@@H]1C[C@@H](/C=N/c2ccsc2)C[C@H](N)CS1 | 0.0 |
| CN(C)CC(C)(C)[C@@H]1C[C@@H](/C=N/c2ccsc2)C[C@@H](N)CS1 | 0.2 |
| CN(C)CC(C)(C)[C@@H]1C[C@@H](/C=N\c2ccsc2)C[C@@H](N)CS1 | 2.4 |
| CN(C)CC(C)(C)[C@@H]1C[C@@H](/C=N\c2ccsc2)C[C@H](N)CS1 | 3.8 |